## Reaction enthalpies from bond strengths, calculated (gas phase, 298.15 K, bond dissociation enthalpies in kcal/mol, ±0.5 kcal/mol)

NC(=O)C1CCCN1 + Br (hydrogen bromide) -> BrC1CCCN1 + NC=O (formamide); broken C-C in NC(=O)C1CCCN1 82.1, Br-H in Br (hydrogen bromide) 87.2; formed C-Br in BrC1CCCN1 69.5, C-H in NC=O (formamide) 93.8; ΔH 169.3 - 163.3 = 6.0 kcal/mol